## Geometry, computed (isolated molecules, Å, at the energy minimum)

### CP(C)[C@@H]1C[C@@H]2CCCOO[C@]2(C(N)=O)C1, C11H20NO3P

36
CP(C)[C@@H]1C[C@@H]2CCCOO[C@]2(C(N)=O)C1 C11H20NO3P
C -2.3248 -0.2906 3.3986
P -2.6428 0.2681 1.6769
C -3.7701 -1.0835 1.1469
C -1.0803 -0.3179 0.8969
C 0.1514 0.4685 1.3621
C 1.1946 0.3798 0.2225
C 1.7775 1.7554 -0.0911
C 2.9789 1.7422 -1.0302
C 2.6327 1.4539 -2.4740
O 1.9780 0.2029 -2.6463
O 0.5985 0.4023 -2.2100
C 0.4359 -0.2608 -0.9655
C 0.7518 -1.7534 -1.1000
N 0.5403 -2.2731 -2.3340
O 1.0643 -2.4245 -0.1333
C -1.0521 -0.1109 -0.6148
H -1.5721 0.3461 3.8614
H -1.9837 -1.3270 3.4300
H -3.2419 -0.2015 3.9801
H -3.3403 -2.0676 1.3422
H -4.7145 -0.9965 1.6834
H -3.9825 -0.9931 0.0824
H -0.9402 -1.3799 1.1168
H 0.5473 0.0946 2.3048
H -0.1263 1.5168 1.5130
H 2.0004 -0.2918 0.5164
H 2.0874 2.1932 0.8604
H 0.9946 2.4063 -0.4915
H 3.7025 1.0013 -0.6824
H 3.4772 2.7144 -1.0012
H 3.5330 1.3543 -3.0818
H 2.0051 2.2373 -2.9026
H 0.5272 -1.6522 -3.1227
H 0.8228 -3.2261 -2.4747
H -1.3495 0.9126 -0.8613
H -1.6803 -0.7996 -1.1774

Rotational constants (GHz): 0.840, 0.307, 0.267

### CP(C)[C@@H]1C[C@H]2CCCOO[C@@]2(C(N)=O)C1, C11H20NO3P

36
CP(C)[C@@H]1C[C@H]2CCCOO[C@@]2(C(N)=O)C1 C11H20NO3P
C 1.2160 -3.8230 0.6083
P -0.1950 -2.8801 1.3138
C -1.5493 -3.6116 0.3077
C 0.0226 -1.2991 0.3937
C 1.2003 -0.4535 0.8818
C 0.9466 0.9268 0.2595
C 1.4556 0.9819 -1.1826
C 1.4603 2.3787 -1.7958
C 0.0863 2.9045 -2.1435
O -0.7875 2.9395 -1.0219
O -1.2223 1.5629 -0.8036
C -0.5879 1.0870 0.3791
C -0.9728 1.9444 1.5858
N -2.1743 2.5634 1.4877
O -0.2827 1.9638 2.5873
C -1.1593 -0.3426 0.5770
H 2.1544 -3.4412 1.0081
H 1.1300 -4.8693 0.8997
H 1.2398 -3.7607 -0.4815
H -1.6989 -4.6497 0.6024
H -2.4788 -3.0754 0.4951
H -1.3267 -3.5759 -0.7606
H 0.1493 -1.5293 -0.6698
H 2.1719 -0.8593 0.5978
H 1.1630 -0.3737 1.9702
H 1.4421 1.7037 0.8408
H 0.8858 0.3019 -1.8203
H 2.4832 0.6127 -1.1683
H 1.9443 3.0741 -1.1062
H 2.0532 2.3738 -2.7138
H 0.1330 3.9461 -2.4640
H -0.3847 2.3156 -2.9329
H -2.5681 2.7090 0.5760
H -2.4139 3.2011 2.2250
H -1.9767 -0.5150 -0.1217
H -1.5582 -0.4313 1.5899

Rotational constants (GHz): 0.766, 0.314, 0.273

### CP(C)[C@@H]1C[C@@H]2CCCS[C@H]2C[C@@H]1Cl, C11H20ClPS

34
CP(C)[C@@H]1C[C@@H]2CCCS[C@H]2C[C@@H]1Cl C11H20ClPS
C -0.8316 0.8403 -3.6148
P -2.0263 0.5691 -2.2406
C -2.7289 2.2661 -2.1640
C -0.8166 0.6638 -0.8298
C -0.0913 -0.6702 -0.6588
C 0.9516 -0.6341 0.4585
C 1.6463 -1.9868 0.5843
C 2.7385 -2.0184 1.6468
C 2.1986 -1.6996 3.0321
S 1.4734 -0.0480 3.1209
C 0.2826 -0.2150 1.7656
C -0.4317 1.1216 1.6202
C -1.4423 1.1198 0.4834
Cl -2.8469 0.0743 0.9250
H -0.2226 1.7333 -3.4616
H -0.1773 -0.0244 -3.7172
H -1.3845 0.9463 -4.5476
H -1.9571 3.0295 -2.0447
H -3.4447 2.3410 -1.3464
H -3.2663 2.4573 -3.0926
H -0.0794 1.4388 -1.0815
H -0.8282 -1.4491 -0.4423
H 0.3964 -0.9500 -1.5957
H 1.7039 0.1269 0.2169
H 0.8906 -2.7445 0.8193
H 2.0696 -2.2590 -0.3851
H 3.5196 -1.2982 1.3946
H 3.1998 -3.0085 1.6655
H 1.4465 -2.4332 3.3297
H 2.9915 -1.7121 3.7788
H -0.4460 -0.9797 2.0523
H 0.3090 1.8973 1.4002
H -0.9260 1.3921 2.5533
H -1.8703 2.1134 0.3753

Rotational constants (GHz): 0.895, 0.285, 0.245

### CP(C)[C@@H]1C[C@H]2CCCS[C@@H]2C[C@@H]1Cl, C11H20ClPS

34
CP(C)[C@@H]1C[C@H]2CCCS[C@@H]2C[C@@H]1Cl C11H20ClPS
C -3.3229 -1.5397 -0.1343
P -2.4022 -1.3232 1.4438
C -3.4866 -0.0517 2.2122
C -1.0515 -0.2227 0.8042
C -0.1477 -0.9881 -0.1737
C 1.2431 -0.3559 -0.3830
C 1.7337 -0.6726 -1.7942
C 3.1168 -0.1244 -2.1188
C 3.1512 1.3923 -2.0235
S 2.7775 1.9669 -0.3542
C 1.1797 1.1447 -0.1169
C 0.7399 1.4654 1.3184
C -0.2335 0.4383 1.9021
Cl 0.6527 -0.8095 2.8605
H -2.7827 -2.2193 -0.7913
H -4.2911 -1.9894 0.0833
H -3.4830 -0.5915 -0.6522
H -4.4490 -0.5077 2.4429
H -3.6519 0.8032 1.5532
H -3.0571 0.2952 3.1511
H -1.5375 0.6052 0.2699
H -0.0167 -2.0146 0.1772
H -0.6593 -1.0469 -1.1368
H 1.9441 -0.7833 0.3387
H 1.0134 -0.2583 -2.5095
H 1.7205 -1.7560 -1.9343
H 3.8566 -0.5434 -1.4341
H 3.3977 -0.4247 -3.1310
H 4.1413 1.7852 -2.2514
H 2.4443 1.8385 -2.7263
H 0.4713 1.5896 -0.8243
H 0.2537 2.4426 1.3292
H 1.6115 1.5340 1.9697
H -0.8761 0.9218 2.6332

Rotational constants (GHz): 0.860, 0.287, 0.255

### CP(C)[C@@H]1C[C@@H]2CCN[C@@H]2[C@@H](C(=O)c2ccc(F)s2)[C@@]1(F)NO, C15H21F2N2O2PS

44
CP(C)[C@@H]1C[C@@H]2CCN[C@@H]2[C@@H](C(=O)c2ccc(F)s2)[C@@]1(F)NO C15H21F2N2O2PS
C -2.1210 -1.9584 -3.0555
P -0.7370 -2.1101 -1.8571
C 0.5139 -2.7938 -3.0210
C -0.1106 -0.3582 -1.7977
C 1.3525 -0.3796 -1.3152
C 1.8121 0.9307 -0.6870
C 3.2448 0.8338 -0.1205
C 3.1204 1.3288 1.3176
N 1.7728 0.8855 1.6757
C 0.9453 1.2882 0.5398
C -0.3990 0.5499 0.5325
C -1.3471 1.1798 1.5331
O -1.9230 2.2320 1.2963
C -1.5119 0.5237 2.8267
C -0.9229 -0.6140 3.3262
C -1.3312 -0.9190 4.6470
C -2.2215 0.0128 5.0898
F -2.8042 0.0227 6.2792
S -2.5849 1.2560 3.9695
C -0.9648 0.5304 -0.8828
F -2.2761 -0.0255 -0.7874
N -1.0702 1.8542 -1.3969
O -1.7381 1.8497 -2.6512
H -2.9905 -1.5225 -2.5711
H -2.3863 -2.9575 -3.4015
H -1.8425 -1.3507 -3.9183
H 0.6518 -2.1567 -3.8970
H 0.1654 -3.7719 -3.3524
H 1.4719 -2.9336 -2.5244
H -0.1629 0.0707 -2.8001
H 2.0024 -0.6282 -2.1542
H 1.4869 -1.1749 -0.5730
H 1.7265 1.7281 -1.4228
H 3.5722 -0.2063 -0.1218
H 3.9620 1.4137 -0.6976
H 3.8597 0.8945 1.9877
H 3.2197 2.4215 1.3511
H 1.4532 1.3059 2.5398
H 0.7465 2.3671 0.5339
H -0.2187 -0.4904 0.8011
H -0.2085 -1.2011 2.7707
H -1.0008 -1.7602 5.2331
H -1.6197 2.4168 -0.7528
H -2.5868 1.4164 -2.4914

Rotational constants (GHz): 0.322, 0.144, 0.129

### CP(C)[C@@H]1C[C@@H]2CCN[C@@H]2[C@@H](C(=O)c2ccc(F)s2)[C@]1(F)NO, C15H21F2N2O2PS

44
CP(C)[C@@H]1C[C@@H]2CCN[C@@H]2[C@@H](C(=O)c2ccc(F)s2)[C@]1(F)NO C15H21F2N2O2PS
C 2.7116 -3.0319 -0.5424
P 2.7716 -1.3379 0.1656
C 3.7305 -0.5121 -1.1711
C 1.0033 -0.8373 -0.2025
C 0.7353 -0.4261 -1.6505
C -0.7054 0.0099 -1.9518
C -0.7302 0.9515 -3.1591
C -0.3622 2.2942 -2.5313
N -0.9978 2.2934 -1.1955
C -1.3588 0.8851 -0.8693
C -0.9855 0.5287 0.5720
C -1.7897 -0.6739 1.0429
O -2.0651 -1.5919 0.2862
C -2.2682 -0.6828 2.4233
C -2.0292 0.1967 3.4508
C -2.6643 -0.1735 4.6613
C -3.3610 -1.3313 4.4906
F -4.0746 -1.9514 5.4203
S -3.2766 -1.9995 2.9159
C 0.5131 0.2662 0.7305
F 0.6935 -0.1521 2.0612
N 1.2710 1.4515 0.4559
O 0.7110 2.6150 1.0597
H 2.2997 -3.0480 -1.5527
H 2.1098 -3.6740 0.0990
H 3.7229 -3.4366 -0.5712
H 3.6817 0.5708 -1.0597
H 3.3982 -0.7812 -2.1736
H 4.7720 -0.8122 -1.0558
H 0.4199 -1.7292 0.0435
H 0.9838 -1.2544 -2.3172
H 1.4083 0.3934 -1.8970
H -1.3221 -0.8736 -2.1001
H -0.0415 0.6456 -3.9466
H -1.7357 0.9984 -3.5816
H 0.7175 2.3799 -2.4069
H -0.7012 3.1503 -3.1114
H -1.8494 2.8354 -1.2397
H -2.4413 0.7636 -0.9594
H -1.2248 1.3749 1.2125
H -1.3939 1.0627 3.3483
H -2.6131 0.3649 5.5930
H 2.1810 1.3536 0.8945
H 0.1561 2.9252 0.3195

Rotational constants (GHz): 0.350, 0.146, 0.129